Distorted molecules: calculated positions (pm) and forces (nN, ±0.014); atoms in the order of the SMILES, hydrogens last

**CC(=O)N[C@H]1CN1C(N)=O**

Energy above the relaxed shape: 51 zJ

C1: at (-3.5, -248.7, -187.7); force (0.836, 1.625, -0.300)
C2: at (-8.4, -150.7, -71.2); force (-1.619, -0.677, -0.414)
O3: at (-100.3, -157.1, 11.7); force (2.026, 0.442, -0.916)
N4: at (88.9, -55.6, -69.2); force (-2.256, -0.169, 3.083)
C5: at (83.2, 42.6, 35.5); force (0.321, -0.802, -1.326)
C6: at (127.2, 180.6, 11.3); force (-1.452, 0.234, -1.952)
N7: at (-16.1, 146.7, 19.2); force (0.195, 0.144, 1.329)
C8: at (-85.2, 182.4, 138.8); force (-1.337, 3.570, 2.397)
N9: at (-175.8, 87.1, 177.2); force (2.306, -2.408, -3.604)
O10: at (-73.7, 294.3, 196.5); force (0.053, -4.779, -2.631)
H11: at (-2.8, -348.5, -148.4); force (-0.074, -0.751, 0.101)
H12: at (82.5, -231.9, -253.8); force (-0.104, -0.270, 0.599)
H13: at (-90.8, -232.6, -249.8); force (-0.501, -0.184, 0.217)
H14: at (151.8, -46.5, -143.0); force (1.492, 0.135, -1.730)
H15: at (96.7, 0.6, 133.8); force (-0.119, 0.005, 0.334)
H16: at (165.7, 236.4, 92.0); force (0.768, 0.787, 1.213)
H17: at (153.9, 213.2, -89.6); force (0.237, -0.376, 0.729)
H18: at (-228.1, 100.4, 258.3); force (-1.010, 0.666, 1.885)
H19: at (-174.8, -8.9, 132.3); force (0.239, 2.802, 0.985)

**Nc1ccc([C@H]2C[C@@H]2/C=C\C(=O)O)cc1**

Energy above the relaxed shape: 1317 zJ

N1: at (55.1, -348.8, -350.6); force (-0.315, 0.009, 8.833)
C2: at (42.4, -290.2, -224.0); force (-9.001, 3.545, 0.218)
C3: at (-104.8, -264.9, -192.6); force (11.654, -1.602, -1.214)
C4: at (-134.1, -175.6, -103.4); force (0.939, 4.011, 10.617)
C5: at (-34.2, -116.6, -3.1); force (-3.546, -2.703, -5.814)
C6: at (-54.1, -21.9, 104.9); force (-17.594, -12.949, -0.786)
C7: at (5.2, -20.1, 244.6); force (4.416, -0.774, -5.085)
C8: at (-3.3, 90.0, 140.5); force (12.403, 17.561, 0.899)
C9: at (-80.0, 216.2, 180.2); force (0.141, -13.001, 2.554)
C10: at (-54.9, 337.8, 167.4); force (3.075, 9.174, -2.211)
C11: at (58.4, 395.9, 91.6); force (4.388, -4.115, -1.319)
O12: at (165.5, 321.2, 52.0); force (-9.064, 8.959, 2.593)
O13: at (32.9, 538.7, 76.0); force (6.979, -6.407, -3.494)
C14: at (90.4, -143.3, -46.5); force (0.599, 11.590, 14.546)
C15: at (129.6, -209.5, -142.5); force (5.537, -13.046, -19.085)
H16: at (-11.0, -366.1, -415.9); force (-4.444, -0.375, -2.384)
H17: at (139.1, -335.7, -382.6); force (8.958, 0.644, -4.307)
H18: at (-172.9, -299.1, -256.4); force (-4.440, -2.765, -3.672)
H19: at (-232.8, -178.8, -69.2); force (-2.856, 1.536, 0.180)
H20: at (-185.9, -20.3, 130.4); force (5.455, -0.053, -1.634)
H21: at (102.2, -70.8, 233.5); force (-0.712, 0.478, 1.861)
H22: at (-56.0, -21.8, 328.0); force (-1.413, -0.239, 2.206)
H23: at (109.2, 126.0, 82.3); force (-5.344, -2.069, 3.126)
H24: at (-143.2, 181.6, 261.5); force (-1.733, 0.772, -0.573)
H25: at (-118.0, 409.0, 215.2); force (-0.370, 0.920, 0.440)
H26: at (115.4, 545.0, 13.2); force (-3.088, 1.810, 2.165)
H27: at (166.7, -80.7, 8.9); force (-0.607, -1.365, -0.988)
H28: at (225.9, -205.7, -197.8); force (-0.015, 0.458, 2.328)

**O=C=CCCl**

Energy above the relaxed shape: 6 zJ

O1: at (200.9, -69.7, 157.4); force (-0.252, 0.068, 0.047)
C2: at (96.0, -53.1, 110.4); force (0.239, -0.047, -0.309)
C3: at (-20.8, -37.7, 51.5); force (0.688, 0.557, -0.428)
C4: at (-33.4, 27.6, -82.7); force (-0.675, -1.559, 0.691)
Cl5: at (-91.5, 194.1, -75.7); force (-0.354, 0.814, 0.068)
H6: at (-107.3, -64.5, 107.2); force (-0.785, -0.269, 0.512)
H7: at (59.8, 28.6, -133.7); force (1.204, 0.123, -0.589)
H8: at (-103.7, -29.6, -142.8); force (-0.063, 0.312, 0.006)

**C=C(/C=C/C(=O)O)c1ccc(C)cc1**

Energy above the relaxed shape: 899 zJ

C1: at (-232.4, -146.0, 149.4); force (-8.583, -8.495, -0.898)
C2: at (-147.7, -115.0, 63.1); force (10.131, 1.771, -9.588)
C3: at (-133.2, -187.8, -65.5); force (-9.273, -5.108, 4.539)
C4: at (-58.3, -177.9, -167.0); force (7.344, 4.643, -4.551)
C5: at (-58.1, -260.9, -288.9); force (0.236, 3.000, 4.314)
O6: at (-130.9, -350.4, -306.5); force (-3.644, -4.753, -1.614)
O7: at (34.9, -221.8, -370.8); force (1.706, -1.699, -5.975)
C8: at (-42.9, -7.8, 72.1); force (-0.614, 8.329, -1.099)
C9: at (-80.8, 132.9, 21.0); force (0.357, -4.195, 1.506)
C10: at (9.8, 238.2, 38.3); force (0.901, -5.060, 2.454)
C11: at (136.2, 209.5, 114.0); force (-0.623, 3.672, -3.897)
C12: at (227.8, 326.4, 115.2); force (6.433, -5.720, 10.836)
C13: at (181.3, 86.4, 150.7); force (-30.518, 8.375, -14.008)
C14: at (87.2, -11.8, 118.5); force (-1.719, -10.061, 3.966)
H15: at (-234.0, -89.0, 228.6); force (-1.088, 3.792, 7.301)
H16: at (-311.3, -232.3, 127.0); force (2.926, 3.331, 1.274)
H17: at (-214.4, -269.5, -81.5); force (1.971, 1.786, 0.966)
H18: at (18.1, -97.0, -169.6); force (-0.679, -1.038, 0.088)
H19: at (23.1, -283.0, -452.9); force (0.769, 2.451, 3.102)
H20: at (-182.9, 133.8, -24.6); force (1.792, 1.098, 0.413)
H21: at (-13.5, 335.2, -0.8); force (0.343, 0.661, 0.165)
H22: at (343.6, 297.5, 116.9); force (-3.924, 0.544, -0.609)
H23: at (210.0, 386.1, 43.0); force (-1.707, 6.795, -7.758)
H24: at (220.6, 379.2, 214.3); force (-0.312, -0.169, -1.501)
H25: at (252.6, 59.8, 183.1); force (27.374, -8.484, 12.371)
H26: at (104.6, -126.3, 161.5); force (0.403, 4.534, -1.796)

**C[Si](C)(C)[C@H]1COC(=O)[C@@H]1Br**

Energy above the relaxed shape: 1606 zJ

C1: at (-154.6, 86.0, 100.3); force (3.543, 0.330, 6.006)
Si2: at (-65.4, 28.5, -42.7); force (-2.397, 14.468, -1.788)
C3: at (-6.2, 191.2, -141.9); force (-16.913, -21.022, -22.533)
C4: at (-160.2, -62.0, -143.9); force (-14.463, -4.958, -3.422)
C5: at (76.2, -54.3, -19.7); force (19.890, 3.224, -7.833)
C6: at (204.7, 14.7, 56.5); force (-12.057, 6.123, 4.741)
O7: at (165.1, -3.9, 205.9); force (-2.069, -3.972, -2.587)
C8: at (82.6, -120.8, 208.1); force (-0.448, -0.483, 6.087)
O9: at (34.2, -170.2, 317.7); force (3.690, 3.871, -9.494)
C10: at (74.1, -165.9, 48.8); force (-5.497, -13.519, 12.186)
Br11: at (209.6, -298.3, 33.2); force (1.645, -0.756, -0.505)
H12: at (-239.8, 144.7, 91.0); force (-3.040, 0.717, -1.202)
H13: at (-166.9, 5.9, 174.7); force (-0.950, -0.010, -0.465)
H14: at (-93.1, 156.2, 165.2); force (-0.043, -1.051, -1.437)
H15: at (-117.3, 251.6, -185.6); force (4.581, -3.107, 2.106)
H16: at (41.6, 169.3, -245.9); force (-0.364, 0.925, 3.617)
H17: at (21.4, 249.7, -89.5); force (11.945, 21.426, 18.286)
H18: at (-135.5, -74.8, -239.7); force (3.812, -2.426, -5.535)
H19: at (-209.5, -158.9, -99.5); force (1.490, 2.781, -1.654)
H20: at (-270.8, -2.4, -217.3); force (3.887, -1.560, 4.954)
H21: at (152.6, -81.9, -121.1); force (-4.758, 1.544, 2.732)
H22: at (301.9, 8.8, 60.8); force (8.321, -3.861, -1.587)
H23: at (198.6, 124.6, 49.0); force (-0.997, -0.276, -0.424)
H24: at (-17.4, -232.7, 45.3); force (1.188, 1.589, -0.250)

**COCCN(C)/C=C/C(N)=O**

Energy above the relaxed shape: 64 zJ

C1: at (-326.5, -148.1, -66.5); force (-0.645, -0.166, -0.423)
O2: at (-225.8, -130.0, 29.0); force (1.268, 3.072, 1.537)
C3: at (-209.4, 12.6, 63.9); force (-1.116, -1.059, -2.013)
C4: at (-97.9, 32.7, 163.2); force (0.757, -5.983, -1.984)
N5: at (32.8, -4.5, 104.8); force (-2.288, -2.426, 2.734)
C6: at (69.7, -145.0, 100.5); force (-1.024, -0.594, -1.438)
C7: at (96.0, 82.1, 29.6); force (2.669, 1.442, -2.403)
C8: at (203.3, 58.5, -52.5); force (-1.227, 0.955, 0.783)
C9: at (262.2, 173.4, -121.3); force (0.055, -0.162, 0.301)
N10: at (368.5, 147.3, -202.2); force (0.811, -4.846, 0.574)
O11: at (221.2, 287.4, -110.6); force (-0.681, 1.108, 0.139)
H12: at (-304.0, -94.2, -160.8); force (-0.108, -0.482, 0.618)
H13: at (-424.4, -111.5, -28.2); force (0.683, -0.537, -0.406)
H14: at (-328.5, -257.1, -84.1); force (-0.423, 0.993, -0.138)
H15: at (-303.3, 50.2, 107.7); force (0.164, -0.240, -0.281)
H16: at (-188.7, 69.9, -30.3); force (-0.257, -0.665, 1.042)
H17: at (-94.4, 131.3, 191.6); force (0.077, 3.611, 1.431)
H18: at (-118.4, -37.3, 246.2); force (0.420, 1.013, -0.080)
H19: at (173.5, -159.5, 122.7); force (1.112, 0.338, 0.143)
H20: at (13.7, -204.8, 171.4); force (-0.436, 0.427, 0.281)
H21: at (49.5, -189.5, 0.5); force (0.197, 0.574, 0.763)
H22: at (61.4, 183.8, 34.8); force (-0.167, 0.530, -0.026)
H23: at (242.7, -39.2, -65.6); force (0.476, -0.927, -0.224)
H24: at (418.0, 56.3, -193.8); force (-1.225, 2.106, -0.246)
H25: at (418.8, 221.1, -241.4); force (0.903, 1.915, -0.686)